Calculated proton affinities (gas phase, 298.15 K, ±1.9 kJ/mol)

Cc1csc(F)n1:

ion formed: atom, proton affinity (kJ/mol)
Cc1csc(F)[nH+]1: N, 876

Cc1csc(N(C)C)n1:

Cc1csc(N(C)C)[nH+]1: N, 971
Cc1csc([NH+](C)C)n1: N, 901